Vibrations, computed (isolated molecules, harmonic)

S/C=C/[C@@H]1C[C@H]1[C@H]1CO1, C7H10OS

Harmonic vibrations (cm^-1): 53, 75, 110, 140, 196, 236, 253, 308, 346, 438, 558, 581, 745, 786, 794, 846, 867, 902, 921, 939, 959, 979, 1025, 1070, 1085, 1102, 1114, 1124, 1150, 1168, 1181, 1232, 1282, 1286, 1324, 1344, 1422, 1450, 1504, 1529, 1671, 2704, 3114, 3128, 3135, 3149, 3151, 3163, 3180, 3210, 3242
Zero-point energy: 96.2 kcal/mol
Entropy at 298.15 K (vibrations below 60 cm^-1 counted as 60): 408.5 J/(mol K)
Rotational constants (GHz): 6.496, 0.464, 0.458

CN[C@@H]1C[C@@H](CC2(B(O)O)CCOCC2)[C@@H]1N(C)c1nc[nH]n1, C14H26BN5O3

Harmonic vibrations (cm^-1): 25, 36, 48, 66, 74, 99, 101, 110, 126, 127, 133, 150, 155, 179, 191, 216, 245, 260, 277, 288, 307, 319, 363, 377, 389, 402, 411, 427, 465, 468, 482, 502, 508, 512, 565, 577, 620, 645, 658, 698, 701, 755, 766, 791, 818, 832, 839, 864, 875, 898, 929, 935, 946, 977, 992, 996, 1006, 1017, 1032, 1043, 1045, 1056, 1064, 1084, 1096, 1098, 1110, 1131, 1144, 1150, 1155, 1163, 1178, 1183, 1188, 1199, 1209, 1226, 1234, 1248, 1270, 1273, 1280, 1287, 1294, 1301, 1320, 1333, 1334, 1352, 1353, 1370, 1382, 1386, 1392, 1407, 1424, 1431, 1432, 1458, 1458, 1473, 1481, 1483, 1490, 1494, 1499, 1500, 1505, 1515, 1517, 1518, 1535, 1547, 1614, 2966, 2968, 2974, 3004, 3006, 3015, 3017, 3031, 3033, 3042, 3051, 3055, 3066, 3082, 3098, 3104, 3104, 3110, 3118, 3137, 3151, 3268, 3506, 3694, 3837, 3878
Zero-point energy: 265.3 kcal/mol
Entropy at 298.15 K (vibrations below 60 cm^-1 counted as 60): 655.2 J/(mol K)
Rotational constants (GHz): 0.391, 0.202, 0.176